**Calculated reaction thermochemistry (gas phase, 298.15 K, ±3 to 6 kJ/mol)**

reaction	reaction enthalpy (kJ/mol)
C=Cc1ccccc1N(C)CSC1CCC2CCCCCC2CC1 + chlorine, ClCl ⇌ C=Cc1ccccc1N(C)CSC1CCC2CCCCC(Cl)C2CC1 + hydrogen chloride, Cl	-122.5
C=Cc1ccccc1N(C)CSC1CCC2CCCCCC2CC1 + hydrogen bromide, Br ⇌ CN(CSC1CCC2CCCCCC2CC1)c1ccccc1CCBr	-51.2
C=Cc1ccccc1N(C)CSC1CCC2CCCCCC2CC1 + chlorine, ClCl ⇌ C=Cc1ccccc1N(C)CSC1CCC2CCCCCC2(Cl)CC1 + hydrogen chloride, Cl	-112.6
C=Cc1ccccc1N(C)CSC1CCC2CCCCCC2CC1 + hydrogen chloride, Cl ⇌ CC(Cl)c1ccccc1N(C)CSC1CCC2CCCCCC2CC1	-21.5
C=Cc1ccccc1N(C)CSC1CCC2CCCCCC2CC1 + methane, C ⇌ ethylene, C=C + Cc1ccccc1N(C)CSC1CCC2CCCCCC2CC1	51.4
C=Cc1ccccc1N(C)CSC1CCC2CCCCCC2CC1 + nitric acid, O[N+](=O)[O-] ⇌ C=Cc1cc([N+](=O)[O-])ccc1N(C)CSC1CCC2CCCCCC2CC1 + water, O	-111.6
C=Cc1ccccc1N(C)CSC1CCC2CCCCCC2CC1 + chlorine, ClCl ⇌ C=Cc1cccc(Cl)c1N(C)CSC1CCC2CCCCCC2CC1 + hydrogen chloride, Cl	-84.6
C=Cc1ccccc1N(C)CSC1CCC2CCCCCC2CC1 + hydrogen peroxide, OO ⇌ C=Cc1ccccc1N(C)CS(=O)C1CCC2CCCCCC2CC1 + water, O	-195.5
CSc1cc([N+](=O)[O-])c(N)[nH]1 + 3 hydrogen, [H][H] ⇌ CSc1cc(N)c(N)[nH]1 + 2 water, O	-418.8
CSc1cc([N+](=O)[O-])c(N)[nH]1 + chlorine, ClCl ⇌ Nc1[nH]c(SCCl)cc1[N+](=O)[O-] + hydrogen chloride, Cl	-117.7
CSc1cc([N+](=O)[O-])c(N)[nH]1 + hydrogen peroxide, OO ⇌ CS(=O)c1cc([N+](=O)[O-])c(N)[nH]1 + water, O	-209.7
CSc1cc([N+](=O)[O-])c(N)[nH]1 + nitric acid, O[N+](=O)[O-] ⇌ CSc1[nH]c(N)c([N+](=O)[O-])c1[N+](=O)[O-] + water, O	-86.5
CSc1cc([N+](=O)[O-])c(N)[nH]1 + chlorine, ClCl ⇌ CSc1[nH]c(N)c([N+](=O)[O-])c1Cl + hydrogen chloride, Cl	-98.3